Tautomeric equilibria (computed, gas phase, 298.15 K, ±0.4 kcal/mol):

tautomer A: tautomer B; ΔH (A to B) (kcal/mol); ΔG (A to B) (kcal/mol)
[N-]=[N+]=CC(=O)CCF: [N-]=[N+]=CC(O)=CCF; 15.5; 15.5
O=C1OC(C(F)(F)F)CC1C1CC1: OC1=C(C2CC2)CC(C(F)(F)F)O1; 22.3; 22.3
CCc1cc(C(C)C)n[nH]1: CCc1cc(C(C)C)[nH]n1; 0.3; 0.3
C=CC1C(=O)NC1CC: C=CC1=C(O)NC1CC; 25.2; 25.5
C=CC1C(=O)NC1CC: C=CC1C(O)=NC1CC; 16.1; 16.7